Length of the C-C bond by substituent, calculated (gas phase):

substituent	molecule	length of the C-C bond (Å)
formyl	CC(=O)COC(=O)c1cccc(C=O)c1	1.484
H	CC(=O)COC(=O)c1ccccc1	1.484
amino	CC(=O)COC(=O)c1cccc(N)c1	1.484
mercapto	CC(=O)COC(=O)c1cccc(S)c1	1.484
bromo	CC(=O)COC(=O)c1cccc(Br)c1	1.485
cyclopropyl	CC(=O)COC(=O)c1cccc(C2CC2)c1	1.484
acetyl	CC(=O)COC(=O)c1cccc(C(C)=O)c1	1.483
hydroxymethyl	CC(=O)COC(=O)c1cccc(CO)c1	1.483
hydroxy	CC(=O)COC(=O)c1cccc(O)c1	1.484
methylsulfonyl	CC(=O)COC(=O)c1cccc(S(C)(=O)=O)c1	1.485
methoxy	COc1cccc(C(=O)OCC(C)=O)c1	1.484
vinyl	C=Cc1cccc(C(=O)OCC(C)=O)c1	1.484
carbamoyl	CC(=O)COC(=O)c1cccc(C(N)=O)c1	1.483
methoxycarbonyl	COC(=O)c1cccc(C(=O)OCC(C)=O)c1	1.484
ethyl	CCc1cccc(C(=O)OCC(C)=O)c1	1.483
trifluoromethyl	CC(=O)COC(=O)c1cccc(C(F)(F)F)c1	1.485
aminomethyl	CC(=O)COC(=O)c1cccc(CN)c1	1.483
isopropyl	CC(=O)COC(=O)c1cccc(C(C)C)c1	1.483
cyano	CC(=O)COC(=O)c1cccc(C#N)c1	1.486
acetoxy	CC(=O)COC(=O)c1cccc(OC(C)=O)c1	1.485